Calculated reaction enthalpies from bond strengths (gas phase, 298.15 K, bond dissociation enthalpies in kJ/mol, ±2 kJ/mol)

C#CCC(C=C)C(=O)O + hydrogen ([H][H]) → C#CCCC=C + formic acid (O=CO): ΔH -14.3 kJ/mol
  broken: C-C in C#CCC(C=C)C(=O)O 322.6, H-H in hydrogen ([H][H]) 435.4
  formed: C-H in C#CCCC=C 360.7, C-H in formic acid (O=CO) 411.6